Computed conformers (isolated molecules, atoms numbered as in the SMILES, hydrogens last, machine-learned potential, ±0.4 kJ/mol)

N[C@@H]1C[C@H]1/C=C\C(F)(F)F:

conformer  shape                                                   energy above the lowest (kJ/mol)
1          H11-N1-C2-C3 153°; C3-C4-C5-C6 -148°; C5-C6-C7-F8 63°   0.0
2          H11-N1-C2-C3 24°; C3-C4-C5-C6 -147°; C5-C6-C7-F8 -108°  8.0
3          H11-N1-C2-C3 153°; C3-C4-C5-C6 146°; C5-C6-C7-F8 137°   9.9
4          H11-N1-C2-C3 26°; C3-C4-C5-C6 147°; C5-C6-C7-F8 23°     17.5

N[C@@H]1C[C@@H]1/C=C/[C@@H]1CO1:

conformer  shape                                                  energy above the lowest (kJ/mol)
1          H10-N1-C2-C3 155°; C3-C4-C5-C6 144°; C5-C6-C7-C8 68°   0.0
2          H10-N1-C2-C3 -86°; C3-C4-C5-C6 148°; C5-C6-C7-C8 -33°  3.3
3          H10-N1-C2-C3 -77°; C3-C4-C5-C6 -122°; C5-C6-C7-C8 70°  13.3

N[C@@H]1C[C@@H]1/C=C\[C@@H]1CO1:

conformer  shape                                                    energy above the lowest (kJ/mol)
1          H10-N1-C2-C3 157°; C3-C4-C5-C6 139°; C5-C6-C7-C8 -152°   0.0
2          H10-N1-C2-C3 155°; C3-C4-C5-C6 145°; C5-C6-C7-C8 -155°   0.1
3          H10-N1-C2-C3 145°; C3-C4-C5-C6 -142°; C5-C6-C7-C8 -169°  7.4
4          H10-N1-C2-C3 50°; C3-C4-C5-C6 -162°; C5-C6-C7-C8 56°     14.3

N[C@@H]1C[C@@H]1/C=C\CC(=O)O:

conformer  shape                                                                                                                          energy above the lowest (kJ/mol)
1          H11-N1-C2-C3 27°; C3-C4-C5-C6 -142°; C5-C6-C7-C8 125°; C6-C7-C8-O9 102°; C7-C8-O10-H21 3°; hydrogen bond O10-H···N1 1.82 Å     0.0
2          H11-N1-C2-C3 -88°; C3-C4-C5-C6 -159°; C5-C6-C7-C8 106°; C6-C7-C8-O9 -95°; C7-C8-O10-H21 -177°; hydrogen bond N1-H···O9 2.27 Å  5.8
3          H11-N1-C2-C3 151°; C3-C4-C5-C6 -166°; C5-C6-C7-C8 100°; C6-C7-C8-O9 -85°; C7-C8-O10-H21 -176°                                  5.9
4          H11-N1-C2-C3 -89°; C3-C4-C5-C6 17°; C5-C6-C7-C8 -104°; C6-C7-C8-O9 -134°; C7-C8-O10-H21 -3°; hydrogen bond O10-H···N1 1.89 Å   6.5

N[C@@H]1C[C@H]1/C=C/CC(=O)O:

conformer  shape                                                                                          energy above the lowest (kJ/mol)
1          H11-N1-C2-C3 -84°; C3-C4-C5-C6 95°; C5-C6-C7-C8 127°; C6-C7-C8-O9 16°; C7-C8-O10-H21 -178°     0.0
2          H11-N1-C2-C3 -81°; C3-C4-C5-C6 28°; C5-C6-C7-C8 131°; C6-C7-C8-O9 14°; C7-C8-O10-H21 -178°     0.1
3          H11-N1-C2-C3 -83°; C3-C4-C5-C6 -14°; C5-C6-C7-C8 119°; C6-C7-C8-O9 -123°; C7-C8-O10-H21 -180°  0.1
4          H11-N1-C2-C3 -85°; C3-C4-C5-C6 94°; C5-C6-C7-C8 117°; C6-C7-C8-O9 -123°; C7-C8-O10-H21 -180°   1.8
5          H11-N1-C2-C3 23°; C3-C4-C5-C6 -148°; C5-C6-C7-C8 124°; C6-C7-C8-O9 10°; C7-C8-O10-H21 -179°    2.6

N[C@@H]1C[C@@H]1/C=C/Cc1ccccc1:

conformer  shape                                                                    energy above the lowest (kJ/mol)
1          H14-N1-C2-C3 -84°; C3-C4-C5-C6 146°; C5-C6-C7-C8 -116°; C6-C7-C8-C9 61°  0.0
2          H14-N1-C2-C3 -85°; C3-C4-C5-C6 144°; C5-C6-C7-C8 117°; C6-C7-C8-C9 -65°  0.2
3          H14-N1-C2-C3 155°; C3-C4-C5-C6 146°; C5-C6-C7-C8 120°; C6-C7-C8-C9 -65°  0.3
4          H14-N1-C2-C3 -86°; C3-C4-C5-C6 145°; C5-C6-C7-C8 -1°; C6-C7-C8-C9 92°    0.9
5          H14-N1-C2-C3 -86°; C3-C4-C5-C6 140°; C5-C6-C7-C8 -4°; C6-C7-C8-C9 -90°   1.1